# Calculated effects of one substituent (isolated molecules, 298.15 K, machine-learned potential, ±1.8 kJ/mol)

## Bond dissociation enthalpy

substituent,molecule,product,bond dissociation enthalpy (kJ/mol)
phenyl,FN1CCC(c2ccccc2)C1,FN1C[CH]C(c2ccccc2)C1 + [H],409.6
cyclopropyl,FN1CCC(C2CC2)C1,FN1C[CH]C(C2CC2)C1 + [H],410.1
methyl,CC1CCN(F)C1,CC1[CH]CN(F)C1 + [H],410.3
isopropyl,CC(C)C1CCN(F)C1,CC(C)C1[CH]CN(F)C1 + [H],410.6
chloro,FN1CCC(Cl)C1,FN1C[CH]C(Cl)C1 + [H],411.0
methylthio,CSC1CCN(F)C1,CSC1[CH]CN(F)C1 + [H],411.5
benzyl,FN1CCC(Cc2ccccc2)C1,FN1C[CH]C(Cc2ccccc2)C1 + [H],411.8
dimethylamino,CN(C)C1CCN(F)C1,CN(C)C1[CH]CN(F)C1 + [H],415.0
cyano,N#CC1CCN(F)C1,N#CC1[CH]CN(F)C1 + [H],415.8
hydroxy,OC1CCN(F)C1,OC1[CH]CN(F)C1 + [H],415.8
trifluoromethyl,FN1CCC(C(F)(F)F)C1,FN1C[CH]C(C(F)(F)F)C1 + [H],416.3
fluoro,FC1CCN(F)C1,FC1[CH]CN(F)C1 + [H],419.0

substituent,molecule,product,bond dissociation enthalpy (kJ/mol)
nitro,CC(C)(C)CC(N)C[N+](=O)[O-],CC(C)(C)C[C](N)C[N+](=O)[O-] + [H],362.8
aminomethyl,CC(C)(C)CC(N)CCN,CC(C)(C)C[C](N)CCN + [H],363.6
acetoxy,CC(=O)OCC(N)CC(C)(C)C,CC(=O)OC[C](N)CC(C)(C)C + [H],365.1
mercapto,CC(C)(C)CC(N)CS,CC(C)(C)C[C](N)CS + [H],367.2
methylthio,CSCC(N)CC(C)(C)C,CSC[C](N)CC(C)(C)C + [H],367.5
tert-butyl,CC(C)(C)CC(N)CC(C)(C)C,CC(C)(C)C[C](N)CC(C)(C)C + [H],370.4
benzyl,CC(C)(C)CC(N)CCc1ccccc1,CC(C)(C)C[C](N)CCc1ccccc1 + [H],379.0
amino,CC(C)(C)CC(N)CN,CC(C)(C)C[C](N)CN + [H],379.1
acetamido,CC(=O)NCC(N)CC(C)(C)C,CC(=O)NC[C](N)CC(C)(C)C + [H],379.3
ethynyl,C#CCC(N)CC(C)(C)C,C#CC[C](N)CC(C)(C)C + [H],379.3
hydroxy,CC(C)(C)CC(N)CO,CC(C)(C)C[C](N)CO + [H],380.4
cyano,CC(C)(C)CC(N)CC#N,CC(C)(C)C[C](N)CC#N + [H],380.9

## Hydration of the carbonyl group with O

substituent,molecule,product,reaction enthalpy (kJ/mol)
H,CC(=O)P(C)C,CP(C)C(C)(O)O,-25.1
methylthio,CSCC(=O)P(C)C,CSCC(O)(O)P(C)C,-20.8
2-thienyl,CP(C)C(=O)Cc1cccs1,CP(C)C(O)(O)Cc1cccs1,-19.6
4-chlorophenyl,CP(C)C(=O)Cc1ccc(Cl)cc1,CP(C)C(O)(O)Cc1ccc(Cl)cc1,-19.5
cyclopropyl,CP(C)C(=O)CC1CC1,CP(C)C(O)(O)CC1CC1,-17.7
carboxymethyl,CP(C)C(=O)CCC(=O)O,CP(C)C(O)(O)CCC(=O)O,-14.3
trimethylsilyl,CP(C)C(=O)C[Si](C)(C)C,CP(C)C(O)(O)C[Si](C)(C)C,1.6